A distorted molecule: computed positions (Å) and forces (eV/Å, ±0.009); atoms in the order of the SMILES, hydrogens last

O[C@H]1CCC=C1C(F)F

Energy above the relaxed shape: 0.91 eV

Positions:
O1 1.01 1.40 -1.12
C2 -0.09 0.47 -0.98
C3 0.37 -0.96 -1.33
C4 0.92 -1.62 -0.03
C5 0.20 -0.80 1.04
C6 -0.36 0.20 0.55
C7 -1.11 1.24 1.35
F8 -2.46 1.39 0.87
F9 -0.62 2.55 1.15
H10 0.71 2.17 -0.74
H11 -0.94 0.75 -1.50
H12 1.17 -0.93 -2.05
H13 -0.45 -1.50 -1.71
H14 2.00 -1.52 0.19
H15 0.72 -2.71 -0.01
H16 0.16 -1.14 2.02
H17 -1.12 1.06 2.46

Forces:
O1 -0.10 -3.22 -1.27
C2 2.47 -1.94 2.74
C3 1.64 1.00 0.76
C4 0.01 0.42 0.53
C5 2.48 -5.47 0.12
C6 -3.24 7.03 -2.78
C7 -1.44 1.21 0.17
F8 2.05 -0.79 0.83
F9 0.05 -1.59 0.13
H10 -0.79 2.75 1.27
H11 -1.54 0.78 -1.02
H12 0.20 0.04 -0.74
H13 -0.87 -0.73 -0.41
H14 -0.56 0.09 -0.73
H15 -0.19 0.40 0.19
H16 0.03 -0.20 1.60
H17 -0.20 0.21 -1.40